## Tautomers (computed, isolated molecules, 298.15 K, ±0.5 kcal/mol)

tautomer A: tautomer B | ΔH (A to B) (kcal/mol) | ΔG (A to B) (kcal/mol)
- CC(C)(C)c1ccnc(S)n1: CC(C)(C)c1cc[nH]c(=S)n1 | 6.9 | 6.9
- CC(C)(C)c1ccnc(S)n1: CC(C)(C)c1ccnc(=S)[nH]1 | 7.2 | 7.3
- CC(C)(C)c1nccc(O)n1: CC(C)(C)c1nccc(=O)[nH]1 | -1.3 | -1.4
- CC(C)(C)c1nccc(O)n1: CC(C)(C)c1nc(=O)cc[nH]1 | 7.6 | 7.1
- CC(C)c1ccnc(C=O)n1: C=C(C)C1=CC=NC(=CO)N1 | 27.8 | 27.1
- CC(C)c1ccnc(C=O)n1: C=C(C)C1=NC(C=O)NC=C1 | 26.1 | 26.0
- CC(C)c1ccnc(C=O)n1: C=C(C)C1=CC=NC(C=O)N1 | 25.5 | 25.8
- CC(C)c1ccnc(C=O)n1: C=C(C)C1=NC(=CO)NC=C1 | 26.6 | 25.8
- CC(C)c1ccnc(CN)n1: CC(C)=C1C=CNC(CN)=N1 | 15.8 | 15.1
- CC(C)c1ccnc(CN)n1: CC(C)=C1C=CN=C(CN)N1 | 15.2 | 14.5